# Enthalpies of isomers, computed (isolated molecules, 298.15 K)

## C11H18S (±0.01 eV)

isomer: ΔH relative to the lowest isomer listed (eV)
C1C[C@H]2CC[C@H]3CCSC[C@]23C1: 0.000
C1C[C@H]2CC[C@@H]3CCSC[C@]23C1: 0.006
C1C[C@H]2CC[C@H]3CCSC[C@@]23C1: 0.381
C1C[C@H]2CC[C@@H]3CCSC[C@@]23C1: 1.203

## C4H4FN3O (±0.018 eV)

NC(=O)c1nc(F)c[nH]1: 0.000
NC(=O)c1c[nH]c(F)n1: 0.061
COc1ncnc(F)n1: 0.638
COc1cnnc(F)n1: 1.959
O/N=C/c1n[nH]cc1F: 3.195

## C6H8O4 (±0.009 eV)

COC(=O)/C=C(\O)CC=O: 0.000
COC(=O)/C=C(/O)CC=O: 0.251

## C11H13N4O3P (±0.04 eV)

COC(=O)c1nnc2cnnc(P(C)C)c2c1OC: 0.000
CP(C)c1cc(COc2ncn[nH]2)cc([N+](=O)[O-])c1: 0.421